# Isomers, computed (isolated molecules, 298.15 K, from a machine-learned potential, ±1.2 kJ/mol)

## C16H22ClNO2

isomer: relative enthalpy (kJ/mol)
CCc1c(Cl)cccc1CC[C@H]1CCNC[C@@H]1C(=O)O: 13.8
CCc1c(Cl)cccc1CC[C@H]1CCNC[C@H]1C(=O)O: 0.0

## C12H16N4O3

CC(=O)N[C@]1(O)CC[C@H]2[C@H](C1)[C@@H]2/N=N/c1ccno1: 131.5
CC(=O)N[C@]1(O)CC[C@H]2[C@@H](C1)[C@@H]2/N=N\c1ccno1: 38.5
CC(=O)N[C@]1(O)CC[C@H]2[C@@H](C1)[C@@H]2/N=N/c1ccno1: 0.0